Computed geometry (isolated molecules, Å, at the energy minimum):

**C[C@H]1N[C@]2(C(=O)Nc3ccccc3Cl)OCC[C@@H]2C[C@@H]1C(F)(F)F, C16H18ClF3N2O2**

42
C[C@H]1N[C@]2(C(=O)Nc3ccccc3Cl)OCC[C@@H]2C[C@@H]1C(F)(F)F
C 2.6655 -0.7627 -4.6185
H -2.8337 -0.0103 1.9055
Cl 3.6957 -0.8717 -0.2481
C 3.2854 -0.8254 -1.9347
H 5.1922 -1.5790 -2.5141
F -2.1665 0.6066 4.4349
H -3.3829 1.1287 -1.7257
H 2.4156 -0.7333 -5.6692
H -0.9570 -1.5637 0.0797
H 0.7481 -0.0009 -4.0010
O -1.9588 1.5247 -0.2843
H -3.6647 -1.2295 -0.1799
H -2.6140 -1.0705 -1.5942
H -1.3084 1.8062 2.2916
H -3.9499 1.1377 -0.0405
C 1.7190 -0.3472 -3.6905
H 0.0084 -0.9171 2.5508
H 0.4091 1.9586 0.5648
C -0.8477 -0.2460 2.6615
O -0.7884 0.4824 -2.5192
C -1.2645 -0.3317 4.1126
H -2.3392 -1.6910 2.0371
C -0.4234 1.1623 2.2393
H 1.4529 0.0171 -0.3767
C -1.9947 -0.6959 1.7601
F -0.2309 -0.1891 4.9518
C 4.2283 -1.2385 -2.8615
C 3.9173 -1.2091 -4.2147
C -3.1425 0.8336 -0.7071
N 1.1197 0.0183 -1.3311
H 1.0068 2.7162 2.6036
H 0.3736 1.9930 4.0763
C 0.6948 1.7768 3.0615
H 4.6488 -1.5320 -4.9406
C -0.1859 0.3855 -1.4682
F -1.8184 -1.5191 4.3940
C -1.6002 -0.7071 0.2868
C 2.0171 -0.3759 -2.3250
C -2.8364 -0.6682 -0.6096
N 0.0540 1.0547 0.8573
H 1.5569 1.1121 3.0988
C -0.9011 0.6008 -0.1136

Rotational constants (GHz): 0.381, 0.129, 0.106

**C[C@H]1N[C@]2(C)CCCC[C@@H]2C[C@@]1(C#N)CC(=O)OC(F)(F)F, C15H21F3N2O2**

43
C[C@H]1N[C@]2(C)CCCC[C@@H]2C[C@@]1(C#N)CC(=O)OC(F)(F)F
F -3.2069 -5.9508 -1.1245
C -0.5802 -0.8431 0.2230
H 0.0202 -1.8951 -2.4577
H -2.0399 0.4327 1.1747
F -1.2881 -5.5613 -2.0053
H 0.6309 0.7694 2.3584
C -1.2892 0.5217 0.3858
H -0.9785 2.6189 0.5539
C -1.1592 -3.2571 -0.4139
C -1.6496 -1.8497 -0.2311
F -1.4401 -6.0114 0.0923
H 1.0002 2.1747 -2.4713
C 0.2267 -0.8526 -2.2202
O -0.0384 -3.6544 -0.3877
H -0.7391 1.7567 2.7937
H -1.8349 0.7015 -0.5431
H -0.6484 -0.2655 -2.4895
H 2.0115 0.3137 0.3166
C 2.2994 2.7159 1.4895
H -0.0974 3.2827 -1.6347
H -0.6363 1.6692 -2.0568
H 1.4092 2.8067 3.4618
N 0.2936 -1.7628 2.5259
C -2.0255 -5.3976 -0.9188
H -2.0830 -1.5317 -1.1801
C 1.8358 2.8034 0.0424
C 1.0997 2.8394 2.4168
C -0.3719 1.7144 0.6796
C -0.0789 -1.3314 1.5190
H 0.6139 3.8066 2.2537
H 3.0275 3.5044 1.6827
N 1.4405 0.4774 -0.5030
H 1.4128 3.8001 -0.1100
C 0.1263 1.7070 2.1288
H 2.6729 2.6988 -0.6504
H 1.2971 -1.5558 -0.5450
C 0.2196 2.2430 -1.7146
C 0.6365 -0.7167 -0.7543
H 1.0568 -0.5244 -2.8410
H -2.4689 -1.8724 0.4893
C 0.7668 1.7780 -0.3633
O -2.2556 -4.0717 -0.6558
H 2.8126 1.7691 1.6839

Rotational constants (GHz): 0.740, 0.133, 0.126

**C[C@H]1N[C@@]2(C)CS[C@H]([C@@H](Cc3ncns3)[N+](=O)[O-])O[C@]12C(=O)O, C12H16N4O5S2**

39
C[C@H]1N[C@@]2(C)CS[C@H]([C@@H](Cc3ncns3)[N+](=O)[O-])O[C@]12C(=O)O
H -2.4817 2.3777 0.2319
N -0.7738 3.5115 0.8002
H -0.3052 3.6913 1.6857
H -3.2232 1.6778 2.4886
H -0.1262 3.5314 -1.7859
H -0.9899 -0.4953 2.2194
C -0.6420 1.4002 0.8756
H -0.0282 1.7777 -2.0251
S 1.4646 -5.3062 -1.0430
S 1.8836 0.6733 -0.6277
C 1.1918 -4.9063 -3.3805
H 0.9154 -0.6839 1.1164
H 2.5270 -1.8905 -1.1590
O -1.5048 -2.8937 -0.9256
H -1.9103 2.6032 3.2314
N 1.3649 -3.6384 -2.9131
C -2.5640 2.5360 2.3630
C 1.5382 2.3403 0.0812
H -1.5294 2.5209 -1.4823
H 2.0536 3.0240 -0.5920
H 1.0368 -5.0789 -4.4342
O -0.5203 0.0474 2.8701
H 0.1277 -1.3843 -1.7502
N -0.6685 -2.4623 -0.1581
C -1.7928 2.4299 1.0716
C 1.5347 -3.6990 -1.6151
C 0.5787 -0.3938 0.1203
O -0.6338 -2.6683 1.0500
C 0.4503 -1.6329 -0.7428
C 0.0322 2.4832 0.0442
O 0.6010 1.9521 2.9008
H 1.9667 -2.7713 0.2679
C 1.7126 -2.4909 -0.7544
C -0.0814 1.1743 2.2908
C -0.4475 2.5626 -1.4040
H 1.9481 2.4176 1.0827
H -3.1801 3.4333 2.3308
N 1.2160 -5.9220 -2.5465
O -0.7411 0.1519 0.2169

Rotational constants (GHz): 0.536, 0.127, 0.119

**C[C@H]1N[C@@]2(Cl)CC[C@H]2CCCN1CNc1cc[nH]c1, C14H23ClN4**

42
C[C@H]1N[C@@]2(Cl)CC[C@H]2CCCN1CNc1cc[nH]c1
H -1.4907 -2.5402 0.5779
N -0.3568 2.9287 -3.7083
C -0.7705 -1.5709 2.3489
H -2.4545 1.4586 0.1730
H -1.5558 -1.9329 -1.4334
N -0.5329 -0.4113 -2.4116
H -0.7943 -0.5809 2.7963
H 2.5535 0.1078 3.0683
H -1.3429 2.4937 1.0576
H 3.3038 -2.2327 2.6807
C 3.0981 -1.6121 1.8115
C -1.9705 1.4782 -3.2571
C 2.9223 -0.0944 2.0629
C -1.7047 2.7361 -3.7464
H -2.4822 -1.1927 1.1155
H 0.9355 1.6666 1.4681
H -2.3223 -0.3479 -1.3846
H -1.3793 -2.2170 2.9861
H 0.1173 3.7560 -4.0124
Cl 2.4942 0.1626 -0.6316
C 1.6405 -1.6487 1.2759
C 1.7410 -0.1210 1.0861
H 0.4414 -0.6082 -2.2279
C 0.6684 -2.0971 2.3741
C -1.4408 -1.5267 0.9852
C 0.2597 1.8152 -3.1820
H -0.1306 1.1337 -0.5825
N -0.7321 -0.7227 -0.0037
H -2.3677 3.4922 -4.1262
H 1.0920 -1.8360 3.3473
H 3.7459 0.5714 1.8238
H -1.9930 1.0495 1.8380
H 1.3253 1.7644 -3.0488
C -0.7224 0.8920 -2.8997
C -1.6368 1.4564 0.8934
H 0.6572 -3.1898 2.3382
C -0.4591 0.6623 0.3454
N 0.6433 0.7093 1.3175
H 3.8322 -1.8081 1.0352
C -1.3565 -0.8664 -1.3179
H 1.4679 -2.1994 0.3574
H -2.9430 1.0225 -3.1907

Rotational constants (GHz): 0.619, 0.251, 0.212

**C[C@H]1N[C@@]2(Cl)CC[C@@H]2CCCN1CNc1cc[nH]c1, C14H23ClN4**

42
C[C@H]1N[C@@]2(Cl)CC[C@@H]2CCCN1CNc1cc[nH]c1
C -0.6355 0.6826 -1.2271
H -1.9397 0.3393 3.4811
H 1.3112 -0.0478 -3.2035
H 0.6562 -1.6431 -3.5059
C 3.6098 -1.7375 -0.7786
C -0.6041 -0.4254 -2.2826
Cl 3.2268 0.8347 -1.6327
N -0.2358 0.3211 0.1177
C -3.2828 2.0061 3.0353
C 1.6548 -1.4771 -1.6548
H -0.5146 -0.9209 1.7336
H 4.6448 -1.4131 -0.8245
H -1.6562 1.0813 -1.1895
H 0.7523 0.4003 2.7696
H -1.1496 -0.0551 -3.1543
C -0.9049 -0.8017 0.7258
H 1.8869 1.6928 2.3829
H 1.3202 1.6149 0.0272
C 2.9330 -2.2388 -2.0723
H 2.8426 -3.3136 -2.2051
N -3.9742 2.3348 1.9061
H -1.1676 -1.2919 -1.9230
H -3.3577 2.6007 3.9278
H -2.7676 -0.7759 -0.1192
N -2.3524 -0.6715 0.7951
H 0.1441 1.9571 2.1943
C 0.9443 1.2291 2.0894
H -4.5876 3.1197 1.8123
C -2.8384 0.4854 1.4344
H 2.8437 -0.0419 1.1811
C 2.5433 -0.6371 -0.6967
H -0.7158 -1.7456 0.2027
C -3.7025 1.4208 0.9143
H -4.1487 1.4983 -0.0613
C 0.7801 -0.8781 -2.7339
H 0.0044 1.5049 -1.5517
H 3.4639 -2.4336 0.0464
C -2.5696 0.8597 2.7807
H 1.0658 -2.1232 -0.9986
C 1.0237 0.7606 0.6425
H 3.3845 -1.7950 -2.9577
N 2.0686 -0.2765 0.5728

Rotational constants (GHz): 0.759, 0.196, 0.182

**C[C@H]1N[C@H]2CC[C@](N(C)C)(S(C)(=O)=O)[C@@]2(Br)[C@H]1C#N, C12H20BrN3O2S**

39
C[C@H]1N[C@H]2CC[C@](N(C)C)(S(C)(=O)=O)[C@@]2(Br)[C@H]1C#N
C 2.6071 0.9633 -0.8470
H -1.3346 -3.1561 -0.0507
C 0.6318 0.2228 -2.1069
C 1.4734 -0.0953 -0.9489
N 1.9600 2.1039 -0.2167
C -0.7580 -0.1117 0.4518
C -1.2387 1.3242 0.1248
H -0.2366 3.2442 0.3962
H -0.5962 -2.7129 -1.5891
H 1.5817 1.6054 1.7852
O -0.6515 0.2958 3.1628
Br 1.8125 -1.1120 1.6340
H -3.2901 -1.5571 -0.2196
H 3.3380 0.5585 -0.1439
H -2.2748 1.4728 0.4147
H 0.2899 -2.4713 -0.0782
C -0.6901 -2.4182 -0.5415
H -0.3987 -2.5045 2.4254
C 0.7865 0.0715 0.4362
N 0.0775 0.5262 -3.0766
H -1.1623 1.4484 -0.9549
S -1.4572 -0.3819 2.1828
H -0.6018 2.3949 1.8942
C 3.2938 1.3276 -2.1429
N -1.2334 -1.0755 -0.4843
H -2.6848 -1.5073 -1.8894
H -2.1085 -2.6269 1.8663
H -1.7433 -2.1831 3.5547
H -2.9664 -0.0102 -1.0068
H 3.7446 0.4490 -2.6021
C 1.0776 1.5695 0.8231
H 1.8478 -1.1084 -1.0839
C -0.2832 2.2614 0.8643
O -2.8551 -0.0538 2.0729
C -1.4075 -2.1200 2.5209
H 1.4054 2.5873 -0.9167
H 2.5876 1.7566 -2.8535
H 4.0770 2.0560 -1.9463
C -2.6194 -1.0329 -0.9100

Rotational constants (GHz): 0.421, 0.293, 0.249